Relaxed molecules: computed positions (Å); atoms in the order of the SMILES, hydrogens last

atom x y z
C1 -1.713 -0.595 -0.176
C2 -0.839 0.508 0.424
C3 0.633 0.244 0.207
C4 1.409 -0.288 1.397
C5 0.773 -1.463 1.993
N6 0.245 -2.386 2.447
N7 1.305 0.416 -0.858
C8 0.665 0.949 -2.046
H9 -1.495 -1.556 0.287
H10 -1.543 -0.688 -1.247
H11 -2.766 -0.373 -0.016
H12 -1.105 1.473 -0.008
H13 -1.030 0.578 1.495
H14 2.418 -0.539 1.076
H15 1.469 0.483 2.167
H16 -0.338 1.352 -1.894
H17 1.301 1.730 -2.454
H18 0.610 0.157 -2.791

Bonds of each atom but hydrogen, with their lengths:
C1: C2 1.530, H9 1.089, H10 1.088, H11 1.088
C2: C1 1.530, C3 1.511, H12 1.090, H13 1.090
C3: C2 1.511, C4 1.517, N7 1.271
C4: C3 1.517, C5 1.463, H14 1.088, H15 1.091
C5: C4 1.463, N6 1.156
N6: C5 1.156
N7: C3 1.271, C8 1.451
C8: N7 1.451, H16 1.092, H17 1.087, H18 1.089

Double bond: C3=N7
Triple bond: C5#N6

SMILES: CC/C(CC#N)=N\C

atom x y z
C1 0.242 -0.589 -4.098
S2 -1.074 0.065 -3.071
O3 -1.158 1.521 -3.355
C4 -0.165 -0.113 -1.508
C5 -0.866 0.598 -0.335
N6 -0.728 2.031 -0.520
C7 -2.287 0.164 -0.291
N8 -3.399 -0.155 -0.258
C9 -0.171 0.156 0.952
C10 -0.591 -0.981 1.642
C11 0.092 -1.413 2.768
C12 1.208 -0.703 3.213
C13 1.917 -1.143 4.379
N14 2.490 -1.499 5.320
C15 1.631 0.438 2.529
C16 0.942 0.863 1.402
H17 1.116 0.053 -3.996
H18 0.462 -1.613 -3.801
H19 -0.121 -0.569 -5.122
H20 -0.083 -1.183 -1.312
H21 0.825 0.331 -1.625
H22 -1.282 2.530 0.165
H23 -1.041 2.290 -1.452
H24 -1.466 -1.525 1.311
H25 -0.236 -2.288 3.309
H26 2.491 0.986 2.884
H27 1.254 1.748 0.868

Bonds of each atom but hydrogen, with their lengths:
C1: S2 1.793, H17 1.089, H18 1.089, H19 1.087
S2: C1 1.793, O3 1.486, C4 1.817
O3: S2 1.486
C4: S2 1.817, C5 1.540, H20 1.091, H21 1.091
C5: C4 1.540, N6 1.451, C7 1.486, C9 1.528
N6: C5 1.451, H22 1.012, H23 1.017
C7: C5 1.486, N8 1.157
N8: C7 1.157
C9: C5 1.528, C10 1.395, C16 1.393
C10: C9 1.395, C11 1.386, H24 1.082
C11: C10 1.386, C12 1.396, H25 1.080
C12: C11 1.396, C13 1.434, C15 1.396
C13: C12 1.434, N14 1.158
N14: C13 1.158
C15: C12 1.396, C16 1.388, H26 1.080
C16: C9 1.393, C15 1.388, H27 1.080

Double bond: S2=O3
Triple bonds: C7#N8, C13#N14
Aromatic bonds: C9:C10, C9:C16, C10:C11, C11:C12, C12:C15, C15:C16

SMILES: C[S@](=O)C[C@@](N)(C#N)c1ccc(C#N)cc1